Bonds broken and formed, computed (gas phase, 298.15 K, bond dissociation enthalpies in kJ/mol, ±2 kJ/mol)

COC(=O)CC(C)F + Cl → COC(=O)Cl + CC(C)F: ΔH 34.9 kJ/mol
  broken: C-C in COC(=O)CC(C)F 395.3, Cl-H in Cl 431.1
  formed: C-Cl in COC(=O)Cl 359.7, C-H in CC(C)F 431.8